**Calculated enthalpies of isomers (isolated molecules, 298.15 K, from a machine-learned potential, ±1.4 kJ/mol)**

C15H26N2OS2:

isomer	enthalpy above the lowest of these (kJ/mol)
C[C@@H]1[C@@H]2CNO[C@H]2S[C@H]1CS[C@H]1C[C@@H]2CNCCC[C@H]21	78
C[C@@H]1[C@@H]2CNO[C@H]2S[C@@H]1CS[C@@H]1C[C@@H]2CNCCC[C@@H]21	76
C[C@@H]1[C@@H]2CNO[C@H]2S[C@@H]1CS[C@@H]1C[C@H]2CNCCC[C@H]21	74
C[C@@H]1[C@@H]2CNO[C@@H]2S[C@H]1CS[C@@H]1C[C@@H]2CNCCC[C@H]21	0

C3H5F3S2:

isomer	enthalpy above the lowest of these (kJ/mol)
FCSSCC(F)F	60
FC(F)(F)CSCS	20
CSSCC(F)(F)F	0